## Geometry (calculated, isolated molecules, Å, at the energy minimum)

44
C17H25ClS
H 2.293 5.710 -2.812
H -1.025 1.989 -2.723
C -1.306 -0.782 1.241
H 3.087 4.947 -1.438
C 1.169 3.023 -0.930
H -2.819 3.114 -1.393
C 0.558 -4.727 2.984
C -1.055 1.917 -1.637
Cl 1.276 0.662 -2.245
H 1.002 -3.144 -0.505
H -2.651 -2.281 1.964
C -0.406 -3.680 1.021
H -0.229 1.638 0.951
C 1.985 -4.050 1.173
H 0.647 3.640 -0.192
H -3.110 -1.610 0.413
H 1.540 5.759 -1.220
C 1.831 -4.621 2.431
C 0.372 1.735 -1.090
C 1.397 3.830 -2.200
C -2.256 -1.951 1.001
H -0.115 -1.001 -0.535
C -0.684 -0.223 -0.027
H -1.792 3.095 0.031
H -2.357 -3.936 0.192
C 0.228 0.968 0.216
C 0.873 -3.585 0.476
H -0.493 -1.103 1.900
C -1.609 -3.146 0.290
S -1.949 0.379 -1.206
H 2.692 -4.984 2.974
H 0.427 -5.176 3.958
H -1.535 -4.352 2.720
H -1.331 4.062 -1.383
H -1.845 0.020 1.751
H -1.322 -2.864 -0.724
H 1.978 3.235 -2.904
H 0.443 4.042 -2.687
H 2.969 -3.969 0.732
H 1.200 0.654 0.597
C -0.548 -4.261 2.283
H 2.135 2.764 -0.490
C -1.784 3.125 -1.058
C 2.120 5.136 -1.903
SMILES: CCC[C@@]1(Cl)C[C@@H](CCCc2ccccc2)S[C@H]1C